Computed isomers (isolated molecules, 298.15 K):

C11H23FN4 (±0.3 kcal/mol):

| isomer | relative enthalpy (kcal/mol) |
| --- | --- |
| C[C@H]1CCC[C@H]2N[C@@H](F)[C@@H](NN)CN[C@H]2C1 | 4.4 |
| C[C@H]1CCC[C@H]2N[C@H](F)[C@@H](NN)CN[C@H]2C1 | 0.0 |
| C[C@H]1CCC[C@H]2N[C@@H](F)[C@H](NN)CN[C@@H]2C1 | 5.8 |
| C[C@H]1CCC[C@H]2N[C@H](F)[C@@H](NN)CN[C@@H]2C1 | 3.5 |

C7H11NO3S2 (±0.6 kcal/mol):

| isomer | relative enthalpy (kcal/mol) |
| --- | --- |
| CS(=O)(=O)[C@](N)(O)Cc1cccs1 | 0.0 |
| CC(=O)[C@H]1S[C@H]([N+](=O)[O-])CC[C@@H]1S | 52.2 |

C15H14OS (±0.7 kcal/mol):

| isomer | relative enthalpy (kcal/mol) |
| --- | --- |
| CSc1ccccc1C(=O)c1ccccc1C | 3.5 |
| COc1ccc(C=C=CCc2cccs2)cc1 | 52.2 |
| C(=C/[C@H]1C[C@H]1c1cccs1)/Oc1ccccc1 | 47.1 |
| CSCC(=O)c1cccc(-c2ccccc2)c1 | 0.2 |
| O=C1[C@@H](c2ccccc2)CC[C@H]1c1cccs1 | 5.3 |
| O=C(CCc1ccccc1)c1cccc(S)c1 | 0.0 |

C10H13F3O (±0.2 kcal/mol):

| isomer | relative enthalpy (kcal/mol) |
| --- | --- |
| C=C[C@H](OC/C=C/C1CC1)C(F)(F)F | 0.0 |
| C=C[C@H](OC/C=C\C1CC1)C(F)(F)F | 1.3 |

C10H11NO (±0.2 kcal/mol):

| isomer | relative enthalpy (kcal/mol) |
| --- | --- |
| CC(=O)[C@H]1N[C@@H]1c1ccccc1 | 0.0 |
| CC(=O)[C@H]1N[C@H]1c1ccccc1 | 3.3 |

C12H13FO3 (±0.3 kcal/mol):

| isomer | relative enthalpy (kcal/mol) |
| --- | --- |
| O=C(C[C@H]1CO1)C[C@H](O)c1ccc(F)cc1 | 0.0 |
| O=C(C[C@H]1CO1)C[C@@H](O)c1ccc(F)cc1 | 0.2 |

C5H8O2S (±0.4 kcal/mol):

| isomer | relative enthalpy (kcal/mol) |
| --- | --- |
| COC(=O)CC(C)=S | 7.3 |
| CO[C@H]1C=C1[S@](C)=O | 89.4 |
| O=C(O)[C@H]1CC[C@@H]1S | 3.1 |
| CSCC(=O)/C=C\O | 7.7 |
| C1O[C@H]2CO[C@H]2CS1 | 39.1 |
| CS[C@H](O)/C=C/C=O | 22.0 |
| O/C(=C\S)C[C@H]1CO1 | 38.1 |
| C=CC(=C)S(C)(=O)=O | 34.1 |
| CSC/C=C/C(=O)O | 0.0 |
| CSC(=O)/C=C/CO | 13.8 |
| C/C=C/C(=O)OCS | 6.2 |
| C[S@](=O)C1=C[C@H](O)C1 | 57.5 |

C10H14N2O (±0.2 kcal/mol):

| isomer | relative enthalpy (kcal/mol) |
| --- | --- |
| C/N=C(/N)Cc1ccc(OC)cc1 | 2.1 |
| C/N=C(\N)Cc1ccc(OC)cc1 | 0.0 |